**Heats of reaction (computed, isolated molecules, 298.15 K, machine-learned potential, ±3 kJ/mol)**

reaction,ΔH (kJ/mol),ΔG (kJ/mol)
CC(C)(C)c1ncc(C#N)cn1 + C (methane) ⇌ CC(C)C (isobutane) + Cc1ncc(C#N)cn1,16.1,5.3
CC(=O)Nc1nc(N)c[nH]1 + ClCl (chlorine) ⇌ Nc1c[nH]c(NC(=O)CCl)n1 + Cl (hydrogen chloride),-108.6,-104.4
OCCOc1ccccc1 + ClCl (chlorine) ⇌ OCCOc1ccc(Cl)cc1 + Cl (hydrogen chloride),-120.9,-118.6
OCc1ncns1 + O[N+](=O)[O-] (nitric acid) ⇌ O=[N+]([O-])c1nsc(CO)n1 + O (water),-90.3,-86.6
CN(C)C1CCC(C(C)(C)C)C1 + C (methane) ⇌ CC (ethane) + CC(C)C1CCC(N(C)C)C1,16.6,10.8
C#Cc1ncccc1C#N + ClCl (chlorine) ⇌ C#Cc1nccc(Cl)c1C#N + Cl (hydrogen chloride),-113.1,-110.9
CC(CN)N=O + ClCl (chlorine) ⇌ CC(N=O)C(N)Cl + Cl (hydrogen chloride),-142.9,-137.8
COC(=O)C1CC(S)C(=O)O1 + O (water) ⇌ CO (methanol) + O=C1OC(C(=O)O)CC1S,23.6,18.3